Computed electron affinities of radicals (isolated molecules, 298.15 K, ±2 kJ/mol)

{"radical": "O=C1C[C](C2CO2)C(=O)O1", "anion": "O=C1C[C-](C2CO2)C(=O)O1", "electron_affinity_kj_per_mol": 263}
{"radical": "O=C1[CH]C(C2CO2)C(=O)O1", "anion": "O=C1[CH-]C(C2CO2)C(=O)O1", "electron_affinity_kj_per_mol": 269}
{"radical": "B[CH]C(=O)OC", "anion": "B[CH-]C(=O)OC", "electron_affinity_kj_per_mol": 281}
{"radical": "FC1=Nc2ccc(-c3ccccc3)cc2[N]1", "anion": "Fc1nc2ccc(-c3ccccc3)cc2[n-]1", "electron_affinity_kj_per_mol": 330}